## Molecules heated until they break, 1.5 ps at each temperature, calculated

| SMILES | first breaks at (K) | bonds broken | pieces |
| --- | --- | --- | --- |
| O=C(O)CC(=O)NNN(NNC(=O)CC(=O)O)NNC(=O)CC(=O)O | 2500 | N–H, 3 N–N and O–H | C3H5N2O3, C3H4N2O3, C3H5NO3, N2 and H |
| NOC(=O)[SiH2]C(=O)ON | 2500 | C–O and C–Si | CH6N2O3Si and CO |
| FC(F)(F)C12CC(C3C(C45CC(C(F)(F)F)(C4)C5)C(C45CC(C(F)(F)F)(C4)C5)C3C34CC(C(F)(F)F)(C3)C4)(C1)C2 | 4000 | 10 C–C | 2 C14H14F6 |
| O=C(O)C(=O)C(F)(F)[Si](C(F)(F)C(=O)C(=O)O)(C(F)(F)C(=O)C(=O)O)[Si](C(F)(F)C(=O)C(=O)O)(C(F)(F)C(=O)C(=O)O)C(F)(F)C(=O)C(=O)O | 2500 | C–C | C16H5F12O15Si2 and C2HO3 |
| C1CC1C12CC(c3sc(C45CC(C6CC6)(C4)C5)c(C45CC(C6CC6)(C4)C5)c3C34CC(C5CC5)(C3)C4)(C1)C2 | 4000 | C~C, C~S, 10 C–C and 2 C–H | C18H22S, C13H15, C5H6 and H |
| SSC12CC3CC(C1)CC(SS)(C3)C2 | 4000 | 2 C–C, C–H and 2 C–S | C10H13, 2 HS2 and H |
| CC(C)(C)NC(=O)c1ccc(C23c4ccccc4C(NSN)(c4ccccc42)c2ccc(C(F)(F)F)cc23)cc1 | 3200 | C–H and C–N | C28H19F3N3OS, C4H8 and H |
| C(#CC12CC3CC(CC(C3)C1)C2)C1CC(C#CC23CC4CC(CC(C4)C2)C3)CC(C#CC23CC4CC(CC(C4)C2)C3)C1 | 4000 | 6 C–C and 3 C–H | C42H52 and H2 |
| CC(C)(N=Nc1c(POC(=O)OC#N)sc(C(=O)OC(=O)NBF)c1SSOOC12CC3CC(CC(C3)C1)C2)C(F)(F)F | 1000 | C–C and O–O | C12H9BF4N4O7PS3 and C10H15O |
| O=C(O)c1cc2c(C=CSSP)c(S)c(Br)c(-c3ccc(COC4CC4)cc3)c2cc1C(=O)O | 4000 | C~C, 3 C–C, 2 C–H, C–S, 2 P–H, S–H and S–S | C23H14BrO5S, PH2S2, CH3 and H |
| NS(=O)(=O)C(=O)Oc1ccc(C2CCCCC2)cc1 | 3200 | C–O, C–S and N–S | C12H15, H2N, SO2 (sulfur dioxide) and CO2 (carbon dioxide) |
| CC(C)(c1ccccc1)C12CC(NC(=O)N(CBr)C(=O)NS/C=C/C(F)(F)F)(C1)C2 | 3200 | 2 C–C and 2 C–N | C14H17, C5H5BrF3N2OS and CHNO |
| O=C(O)/C=C/C(=O)C(F)(F)NSSC#CO | 4000 | C–C, C–O, N–S and S–S | C4H2O2, C2HOS2, CHF2N and HO |
| CC(C)(C)NC1COCCOCCO1 | 4000 | C–C, C–H, C–O and N–H | C9H17NO3, CH3 and H |
| O=C(CB1N(CC(=O)NO)B(CC(=O)NO)N(CC(=O)NO)B(CC(=O)NO)N1CC(=O)NO)NO | 3200 | C–C, N–H and N–O | C12H22B3N9O11 and H2O (water) |
| COC(F)(F)C12CC(NC(C)(C)C(C)(C)C)(C1)C2 | 4000 | 6 C–C, C–H, C–N and C–O | C5H9, C3H4, C2H3N, 3 CH3 and CF2O |
| CNc1cc2ccc3c(SOC)cc(N=[N+]=[N-])c4ccc(c1P/N=N/CS)c2c43 | 2500 | C–N and N–P | C18H14N4OPS, CH3S and N2 (nitrogen) |
| O=C([SiH2]NF)C12CC(Br)(C1)C2 | 4000 | Br–C, 3 C–C, C–Si and F–N | C3H2FO, C3H4, SiH3N and Br |
| FC=CC12C3C4C5C3C1(C=CF)C5C42 | 4000 | 8 C–C and C–H | C7H5F2, C3H2, C2H2 and H |
| O=C(NC#CC1CC1)S(=O)(=O)NNC(F)(F)F | 2500 | 2 C–C, C–N, C–S and N–S | CH2F3N2, C3H2N, C2H4 (ethylene), SO2 (sulfur dioxide) and CO |


| SMILES | first breaks at (K) | bonds broken | pieces |
| --- | --- | --- | --- |
| CC12CC(Cl)(C1)C2 | none up to 4000 | none | C6H9Cl |
| [N-]=[N+]=Nc1ccc(/N=N/SC(C=CC(=O)OF)(NN/N=N/C#CF)C(=O)O/C=C/[N+](=O)[O-])cc1 | 2500 | C–N, C–S, N=N and N–N | C7H5FN2O6, C6H4N3, C2FN, N2S and HN2 |
| B(C#CNC1CC12CC2N=NSC1CCCCC1)C1CCCCC1 | 2500 | C–C, 2 C–N and N–S | C8H13BN, C6H11S, C5H6 and N2 (nitrogen) |
| CC(C)([SiH2]N=NC1CC12CC2N=N[SiH2]C(C)(C)[N+](=O)[O-])[N+](=O)[O-] | 3200 | 2 C–C, 3 C–N, C–Si, 2 N=O, 2 N–Si and Si–H | C3H8OSi, C5H6, C2H3NO, SiH2O, CH3 and 3 other small pieces |
| C1CCC(c2sc(C3CCCCC3)c(C3CCCCC3)c2C2CCCCC2)CC1 | 4000 | C~C, C~S, 6 C–C and C–H | C10H12, C6H10, C5H7S, C3H6, 2 C2H4 (ethylene) and H |
| C1CC1C(C1CC1)C1CC1 | 4000 | 3 C–C and 2 C–H | C5H8, C3H5, C2H2 and H |
| O=C(OS)Pc1cc(PC(=O)OS)c2c(PC(=O)OS)c(PC(=O)OS)c(PC(=O)OS)c(PC(=O)OS)c2c1PC(=O)OS | 2500 | C–O, 2 C–P and O–S | C15H13O10P7S5, HSO, CO2, CO (carbon monoxide) and HS |
| CC(C)(C)C12C3C4C5C3C1(N=[N+]=[N-])C5C42 | 1800 | 4 C–C and N=N | C12H15N and N2 |
| CC(C)(C)C(F)(F)c1c(N=NC(F)(F)P)ccc2c(Bc3ccccc3)ccc([N+](=O)[O-])c12 | 2500 | C–P | C22H19BF4N3O2 and H2P |
| CC(C)(F)C(F)(F)C(C)(C)C12C3C4C1C1([SiH2]/C=C/[N+](=O)[O-])C4(C(=O)C(=O)C(=O)O)C3C12C(=O)O | 3200 | 5 C–C and Si–H | C19H20F3NO5Si, CHO2 and CHO |
| C=CC12CC(NNC(=O)ONNO)(C1)C2 | 1800 | N–O and O–H | C8H12N2O2 and H2N2O |
| [SiH3]c1ccc2c(c1)C1([SiH3])c3ccccc3C2([SiH3])c2ccccc21 | 4000 | 2 Si–H | C20H18Si3 and H2 |


| SMILES | first breaks at (K) | bonds broken | pieces |
| --- | --- | --- | --- |
| O=C(NF)SC12CC(C3CC(C45CC(SC(=O)NF)(C4)C5)CC(C45CC(SC(=O)NF)(C4)C5)C3)(C1)C2 | 3200 | 5 C–C, C–H, 2 C–S and F–N | C20H25FNOS, CHFNOS, C2H2S, CHNO, F and H |
| FC(F)(NNOOC1CC1)c1cc(P)c2ccccc2c1 | 1000 | C–C and O–O | C11H10F2N2OP and C3H5O |
| CCNNS(=O)(=O)PSSC12CC3CC(CC(C3)C1)C2 | 2500 | N–S and P–S | C10H16PS2, C2H7N2 and SO2 |
| O=[N+]([O-])PC(F)(F)PC1CC(NNNC#CCl)C1 | 3200 | N–N | C5H10F2N3O2P2 and C2HClN |